# Computed isomers of C2H7FOSi (isolated molecules, 298.15 K, from a machine-learned potential, ±0.2 kcal/mol)

| isomer | enthalpy above the lowest of these (kcal/mol) |
| --- | --- |
| FCOC[SiH3] | 57.1 |
| CO[SiH2]CF | 29.3 |
| FCCO[SiH3] | 29.2 |
| OCC[SiH2]F | 0.0 |